## Calculated electron affinities of radicals (isolated molecules, 298.15 K, ±2 kJ/mol)

| radical | anion | electron affinity (kJ/mol) |
| --- | --- | --- |
| CS[C](O)C(C)=O | CS[C-](O)C(C)=O | 156.4 |
| C[Si](C)(C)CC(=O)[C](O)c1ccc(F)cc1 | C[Si](C)(C)CC(=O)[C-](O)c1ccc(F)cc1 | 179.5 |
| CS(=O)CC(=O)[C](O)S | CS(=O)CC(=O)[C-](O)S | 192.1 |
| Cc1ccc(CC(=O)[C](O)[SiH3])cc1 | Cc1ccc(CC(=O)[C-](O)[SiH3])cc1 | 192.7 |
| CS[CH]C(=O)C(O)CCl | CS[CH-]C(=O)C(O)CCl | 224.3 |
| Cc1ccc([CH]C(=O)C(O)[SiH3])cc1 | Cc1ccc([CH-]C(=O)C(O)[SiH3])cc1 | 236.1 |
| [CH2]C(=O)C(O)SC | [CH2-]C(=O)C(O)SC | 238.8 |
| Cc1ccc(CC(=O)[C](O)C(=O)O)cc1 | Cc1ccc(CC(=O)[C-](O)C(=O)O)cc1 | 239.1 |
| Cc1ccc([CH]C(=O)C(O)C(=O)O)cc1 | Cc1ccc([CH-]C(=O)C(O)C(=O)O)cc1 | 239.6 |
| [CH2]S(=O)CC(=O)C(O)S | [CH2-]S(=O)CC(=O)C(O)S | 259.6 |
| CSCC(=O)C([O])CCl | CSCC(=O)C([O-])CCl | 266.8 |
| C[Si](C)(C)[CH]C(=O)C(O)c1ccc(F)cc1 | C[Si](C)(C)[CH-]C(=O)C(O)c1ccc(F)cc1 | 271.9 |
| CS(=O)CC(=O)C(O)[S] | CS(=O)CC(=O)C(O)[S-] | 301.3 |
| CS(=O)[CH]C(=O)C(O)S | CS(=O)[CH-]C(=O)C(O)S | 312.3 |
| Cc1ccc(CC(=O)C(O)C([O])=O)cc1 | Cc1ccc(CC(=O)C(O)C(=O)[O-])cc1 | 412.9 |